A relaxed molecule: calculated positions (Å); atoms in the order of the SMILES, hydrogens last

atom  x (Å)   y (Å)   z (Å)
O1    1.904   -2.245  0.456
C2    0.791   -1.756  0.456
C3    0.261   -0.985  -0.690
C4    0.986   -0.863  -1.815
C5    0.573   -0.165  -2.996
C6    1.200   0.032   -4.194
C7    0.306   0.799   -4.999
C8    -0.793  1.011   -4.232
O9    -0.653  0.435   -3.012
C10   -0.131  -1.889  1.653
C11   -0.337  -0.547  2.310
C12   0.751   0.120   2.877
C13   0.585   1.364   3.470
C14   -0.672  1.961   3.503
C15   -1.759  1.306   2.939
C16   -1.590  0.059   2.343
H17   -0.719  -0.535  -0.603
H18   1.964   -1.329  -1.849
H19   2.178   -0.331  -4.456
H20   0.457   1.145   -6.005
H21   -1.719  1.530   -4.402
H22   -1.092  -2.286  1.320
H23   0.324   -2.599  2.342
H24   1.730   -0.341  2.846
H25   1.436   1.869   3.906
H26   -0.801  2.928   3.966
H27   -2.740  1.763   2.960
H28   -2.440  -0.449  1.906

Bonds of each atom but hydrogen, with their lengths:
O1: C2 1.216
C2: O1 1.216, C3 1.479, C10 1.517
C3: C2 1.479, C4 1.344, H17 1.082
C4: C3 1.344, C5 1.433, H18 1.084
C5: C4 1.433, C6 1.366, O9 1.365
C6: C5 1.366, C7 1.427, H19 1.076
C7: C6 1.427, C8 1.357, H20 1.075
C8: C7 1.357, O9 1.356, H21 1.075
O9: C5 1.365, C8 1.356
C10: C2 1.517, C11 1.508, H22 1.092, H23 1.089
C11: C10 1.508, C12 1.396, C16 1.392
C12: C11 1.396, C13 1.388, H24 1.083
C13: C12 1.388, C14 1.392, H25 1.081
C14: C13 1.392, C15 1.389, H26 1.080
C15: C14 1.389, C16 1.392, H27 1.082
C16: C11 1.392, C15 1.392, H28 1.082

Double bonds: O1=C2, C3=C4
Aromatic bonds: C5:C6, C5:O9, C6:C7, C7:C8, C8:O9, C11:C12, C11:C16, C12:C13, C13:C14, C14:C15, C15:C16

C3=C4 E: C2 and C5 on opposite sides

SMILES: O=C(/C=C/c1ccco1)Cc1ccccc1